**Computed conformers (gas phase, atoms numbered as in the SMILES, hydrogens last, ±0.1 kcal/mol)**

CSCC1CCC1

conformer,shape,energy above the lowest (kcal/mol)
1,C1-S2-C3-C4 70°; S2-C3-C4-C5 169°,0.00
2,C1-S2-C3-C4 180°; S2-C3-C4-C5 69°,0.29
3,C1-S2-C3-C4 -76°; S2-C3-C4-C5 180°,0.38
4,C1-S2-C3-C4 -180°; S2-C3-C4-C5 172°,1.05
5,C1-S2-C3-C4 -180°; S2-C3-C4-C5 -54°,1.17

19
CSCC1CCC1 conformer 1, 0.00 kcal/mol
C 1.4229 1.4209 -2.2124
S 1.0037 -0.3299 -2.2154
C 1.0793 -0.6671 -0.4419
C -0.0303 -0.0302 0.3607
C -0.2049 -0.4699 1.8351
C -1.7329 -0.3893 1.6254
C -1.4834 -0.4823 0.1034
H 1.4980 1.7295 -3.2521
H 2.3839 1.5827 -1.7266
H 0.6559 2.0185 -1.7253
H 2.0609 -0.3673 -0.0677
H 1.0143 -1.7538 -0.3603
H 0.0349 1.0585 0.3102
H 0.2444 0.1469 2.6107
H 0.1202 -1.5031 1.9663
H -2.3483 -1.1572 2.0869
H -2.1182 0.5899 1.9049
H -2.0969 0.1207 -0.5612
H -1.5033 -1.5174 -0.2406

19
CSCC1CCC1 conformer 2, 0.29 kcal/mol
C 0.3823 -2.4536 2.4159
S 0.3619 -2.0647 0.6591
C 0.3871 -0.2611 0.7741
C 0.3800 0.3395 -0.6113
C -0.8961 0.2116 -1.4733
C -0.6357 1.6456 -1.9843
C 0.2527 1.8746 -0.7418
H 1.2761 -2.0512 2.8891
H -0.5050 -2.0621 2.9101
H 0.3901 -3.5368 2.5085
H 1.2786 0.0467 1.3248
H -0.4941 0.0720 1.3280
H 1.2464 -0.0112 -1.1758
H -1.7801 0.1733 -0.8348
H -0.9469 -0.5970 -2.1981
H -1.4924 2.3003 -2.1235
H -0.0419 1.6376 -2.8969
H 1.1660 2.4546 -0.8561
H -0.3289 2.2821 0.0863

19
CSCC1CCC1 conformer 3, 0.38 kcal/mol
C 0.7123 -1.3422 -2.3421
S 1.3770 0.3244 -2.1793
C 1.3391 0.5325 -0.3845
C -0.0247 0.8009 0.2091
C -0.1201 0.9862 1.7424
C -1.4805 0.2573 1.6968
C -1.0537 -0.3466 0.3424
H 0.8292 -1.6225 -3.3863
H -0.3406 -1.3879 -2.0796
H 1.2786 -2.0387 -1.7261
H 2.0001 1.3795 -0.1914
H 1.7938 -0.3471 0.0781
H -0.4843 1.6505 -0.2984
H -0.0859 1.9989 2.1382
H 0.6310 0.3780 2.2487
H -1.7180 -0.4279 2.5068
H -2.3014 0.9617 1.5739
H -1.8073 -0.4556 -0.4345
H -0.5445 -1.3012 0.4859

19
CSCC1CCC1 conformer 4, 1.05 kcal/mol
C -0.4271 -1.2588 -3.0577
S 0.6655 -0.2263 -2.0685
C 0.0498 -0.6749 -0.4294
C 0.8144 0.0764 0.6423
C 0.1924 -0.1179 2.0478
C -0.5442 1.2301 1.8764
C 0.4359 1.5761 0.7321
H -0.1596 -1.1100 -4.1008
H -0.2963 -2.3094 -2.8059
H -1.4669 -0.9718 -2.9139
H 0.1681 -1.7516 -0.2915
H -1.0160 -0.4379 -0.3749
H 1.8777 -0.1442 0.5538
H -0.4126 -1.0113 2.1984
H 0.9487 -0.0674 2.8292
H -1.5614 1.0952 1.5140
H -0.5668 1.8970 2.7347
H 1.2713 2.1789 1.0837
H 0.0270 2.0277 -0.1698

CS(=O)(=O)C[C@](N)(O)F

conformer,shape,energy above the lowest (kcal/mol)
1,C1-S2-C5-C6 79°; S2-C5-C6-N7 63°; C5-C6-N7-H15 72°; C5-C6-O8-H17 165°; hydrogen bond N7-H···O4 2.12 Å,0.00
2,C1-S2-C5-C6 78°; S2-C5-C6-N7 -177°; C5-C6-N7-H15 171°; C5-C6-O8-H17 -44°; hydrogen bond O8-H···O4 1.87 Å,0.14
3,C1-S2-C5-C6 -73°; S2-C5-C6-N7 -64°; C5-C6-N7-H15 167°; C5-C6-O8-H17 106°; hydrogen bond N7-H···O4 2.06 Å,0.82
4,C1-S2-C5-C6 -154°; S2-C5-C6-N7 -176°; C5-C6-N7-H15 -164°; C5-C6-O8-H17 -51°; hydrogen bond O8-H···O3 1.91 Å,1.85

17
CS(=O)(=O)C[C@](N)(O)F conformer 1, 0.00 kcal/mol
C -1.8659 1.1577 0.2925
S -1.1810 -0.0111 -0.8335
O -1.6464 0.3130 -2.1482
O -1.4024 -1.3301 -0.3044
C 0.5737 0.3081 -0.8298
C 1.3511 -0.2585 0.3549
N 1.3892 -1.6740 0.5179
O 0.8742 0.3365 1.4987
F 2.6622 0.1321 0.1383
H -2.9362 0.9647 0.2859
H -1.6607 2.1589 -0.0750
H -1.4404 0.9970 1.2768
H 0.9293 -0.1442 -1.7541
H 0.7122 1.3861 -0.8900
H 1.9841 -2.0898 -0.1850
H 0.4525 -2.0508 0.4242
H 1.2045 -0.1956 2.2310

17
CS(=O)(=O)C[C@](N)(O)F conformer 2, 0.14 kcal/mol
C -1.2968 0.2700 -1.8850
S -0.4083 1.2908 -0.7584
O -1.2000 2.4493 -0.4816
O 0.9328 1.4503 -1.2658
C -0.3065 0.3524 0.7525
C 0.7368 -0.7641 0.7671
N 0.6520 -1.4756 1.9992
O 2.0104 -0.3251 0.5198
F 0.3763 -1.6732 -0.2241
H -2.2873 0.0807 -1.4817
H -1.3662 0.8539 -2.8001
H -0.7459 -0.6499 -2.0476
H -1.2922 -0.0561 0.9609
H -0.0624 1.0980 1.5088
H 1.2397 -2.2975 1.9253
H 1.0356 -0.8998 2.7377
H 1.9817 0.2958 -0.2269

17
CS(=O)(=O)C[C@](N)(O)F conformer 3, 0.82 kcal/mol
C -0.0422 -2.0398 1.0120
S 1.0529 -0.6672 0.8673
O 1.6991 -0.4796 2.1311
O 1.8462 -0.8494 -0.3192
C 0.0111 0.7598 0.6258
C -0.6649 0.9156 -0.7304
N 0.2525 1.0855 -1.7868
O -1.5583 1.9739 -0.6805
F -1.4708 -0.2124 -0.9078
H 0.6011 -2.8928 1.2163
H -0.7158 -1.8673 1.8464
H -0.5840 -2.1702 0.0822
H 0.6809 1.6006 0.8004
H -0.7515 0.7510 1.4014
H -0.2194 0.9722 -2.6738
H 1.0174 0.4248 -1.7158
H -1.1543 2.6955 -1.1686

17
CS(=O)(=O)C[C@](N)(O)F conformer 4, 1.85 kcal/mol
C -0.6607 -2.1691 1.2674
S 0.0917 -1.3764 -0.1179
O -0.8602 -1.4021 -1.2016
O 1.3915 -1.9407 -0.2964
C 0.2316 0.3211 0.4242
C 0.2546 1.3158 -0.7400
N 0.4647 2.6246 -0.2448
O -0.8961 1.3323 -1.4716
F 1.3132 0.9094 -1.5655
H -0.7248 -3.2207 0.9975
H -1.6515 -1.7559 1.4310
H -0.0217 -2.0450 2.1375
H -0.6333 0.5504 1.0425
H 1.1448 0.3963 1.0106
H 0.2207 3.2892 -0.9666
H 1.4326 2.7542 0.0116
H -1.0971 0.4166 -1.7179